Computed geometry (isolated molecules, Å, at the energy minimum)

N#Cc1nc(Br)cc(S[C@@H](N)CCN2CC[C@H]3CC[C@H]32)n1, C14H18BrN5S:

39
C14H18BrN5S
H 2.1734 -0.5082 1.8671
H -2.8328 -0.9473 0.2609
N 0.1574 -0.4116 -3.5386
C 0.2559 0.8387 -3.0694
N -0.7299 -0.0016 1.8480
C 0.6931 -2.0116 -5.1799
H 0.7792 -2.2387 2.7215
H 0.1539 -1.6383 -1.4812
H -1.4508 -1.9842 1.8586
C -1.1262 -1.2166 2.5592
C 1.0041 1.8124 -3.7474
N 0.6025 -3.0978 -5.5664
C -1.8137 0.7108 1.1984
H 1.2373 1.7189 1.2268
H 0.9749 -0.0202 4.6331
C 0.8171 -0.2417 3.5803
C 1.6134 1.4102 -4.9168
H 2.9733 0.3283 3.2078
H -0.7191 1.4380 3.4169
H -1.9545 -1.0092 3.2560
C 0.8010 -0.6560 -4.6794
H -3.1480 0.6246 -0.4618
Br 2.6348 2.6442 -5.9007
H -1.8623 -0.6510 -2.0213
C -2.3681 -0.0039 -0.0295
C 0.1416 -1.5966 3.3295
N -0.4512 -1.3719 -0.7181
S -0.5443 1.2872 -1.5957
H 1.0933 2.8204 -3.3739
H 1.5536 2.3221 2.8703
C -0.0303 0.8109 2.8362
C -1.3497 -0.3424 -1.1139
H -1.4302 1.6916 0.9064
H -2.6414 0.8929 1.9031
N 1.5297 0.1792 -5.4115
C 2.0245 0.1790 2.6983
H -0.0925 -2.1320 4.2477
C 1.2521 1.4561 2.2832
H 0.0787 -1.0850 0.0962

Rotational constants (GHz): 0.401, 0.097, 0.088

N#Cc1nc(Br)sc1NC(F)(F)B(O)O, C5H3BBrF2N3O2S:

18
C5H3BBrF2N3O2S
B 0.5348 1.3605 -2.2423
C -0.2292 -0.7279 0.8695
C 0.0929 -2.3598 2.6143
F 1.9102 0.7304 -0.3316
O 1.2030 1.3223 -3.4103
H -0.5557 2.9164 -2.6738
Br 0.7075 -3.7691 3.6675
S 0.8381 -2.0674 1.0742
C -1.0483 -0.6277 1.9668
N -0.8580 -1.5682 2.9583
N -0.2913 0.0579 -0.2645
H -0.9446 0.8279 -0.2203
N -2.8189 1.2456 2.0487
F 1.2657 -0.8954 -1.6027
H 1.8163 0.5880 -3.4822
C -2.0432 0.3845 2.0690
O -0.4079 2.2844 -1.9668
C 0.8288 0.2977 -1.0738

Rotational constants (GHz): 0.816, 0.200, 0.166

N#Cc1nc(C(=O)F)no1, C4FN3O2:

10
C4FN3O2
O -2.0735 -1.6269 1.3233
O 1.4446 0.2797 -0.6898
C -0.1543 -0.7138 0.2662
C -0.9796 -1.7667 0.9084
F -0.3207 -2.9214 0.9630
N 1.0527 -0.9433 -0.1819
N -0.6066 0.5696 0.0994
C 0.5511 2.4605 -0.9226
N 0.6755 3.5516 -1.2828
C 0.4109 1.1108 -0.4833

Rotational constants (GHz): 4.468, 0.762, 0.651

N#Cc1nc(C(=O)OC[C@@H]2N[C@@H](B(O)O)NC[C@@H]2C=O)c(Cl)s1, C11H12BClN4O5S:

35
C11H12BClN4O5S
H -2.7558 0.2243 -3.1902
H 0.0561 -1.8026 -1.8709
H 0.0931 -1.1998 0.4490
H -0.4062 1.9870 -3.1876
O -0.0443 1.3802 -3.8412
C 2.3732 0.8671 2.4588
H -1.9147 -2.0689 1.4040
H -2.5944 0.9445 -1.0360
C -1.9851 -1.1671 0.7692
C 1.5350 1.4052 1.3571
N 2.3680 -1.9965 6.1975
O 1.9840 1.9922 0.4063
O -2.9954 -0.4985 0.7796
B -0.6517 0.1772 -3.7149
H -1.6189 1.6337 0.9828
C -0.9029 -1.8390 -1.3483
H -2.8573 -1.6259 -1.8768
C -0.7982 -0.9115 -0.1144
O -0.2771 -0.8438 -4.5236
C 2.7586 -0.3582 4.2375
O 0.2427 1.1444 1.5625
C -0.6672 0.5341 -0.6132
C -0.6447 1.5596 0.5084
H -1.0672 -2.8730 -1.0436
N -1.9468 -1.4436 -2.2816
S 4.3264 0.3240 3.9997
H -0.7965 -1.6226 -4.2988
H 0.2861 0.5955 -1.1486
C -1.8343 -0.0292 -2.6583
C 3.7075 1.1540 2.6353
N -1.7194 0.9227 -1.5484
N 1.8472 0.0038 3.3802
Cl 4.7198 2.1672 1.7323
H -0.3368 2.5278 0.1227
C 2.5168 -1.2640 5.3134

Rotational constants (GHz): 0.365, 0.114, 0.097

N#Cc1nc(C(=O)OC[C@@H]2N[C@H](B(O)O)NC[C@@H]2C=O)c(Cl)s1, C11H12BClN4O5S:

35
C11H12BClN4O5S
O -0.2102 0.3081 2.2707
H -1.0283 2.7400 -1.5169
C -1.1581 -0.1482 1.6727
H -2.7498 -1.5542 -0.8452
N -0.3222 0.7919 -1.0868
C 1.8238 -3.8621 3.3615
O 1.7622 2.2517 -2.4939
C -1.9816 0.6502 0.6792
H -0.0089 0.5049 -2.0069
O -0.8220 -1.9273 -0.3751
H -3.0305 0.3857 0.8536
O 1.7015 3.8963 -0.7972
C -1.7850 2.1577 0.8944
C -0.2341 2.2428 -0.9277
H -2.4229 0.8183 -1.4018
B 1.1551 2.8235 -1.4215
O 0.6465 -1.8894 -2.0945
C 0.3773 -2.1074 -0.9422
C 2.7086 -2.6769 -0.1389
N 0.9286 -3.0176 1.2943
C 1.3487 -2.6151 0.0565
C -1.6565 0.3065 -0.7923
H 2.5842 2.6903 -2.7237
H -1.9116 2.4033 1.9476
Cl 3.6193 -2.2500 -1.5013
H 1.1326 4.1557 -0.0625
N 1.7732 -4.2642 4.4460
H -2.5481 2.6976 0.3287
N -0.4774 2.6333 0.4529
S 3.4928 -3.2523 1.2710
C -1.7739 -1.1683 -1.1305
C 1.9440 -3.3794 2.0240
H 0.2119 2.1703 1.0380
H -1.4799 -1.1823 1.8617
H -1.6094 -1.3333 -2.1938

Rotational constants (GHz): 0.306, 0.159, 0.135

N#Cc1nc(C(=O)OC[C@@H]2N[C@H](B(O)O)NC[C@H]2C=O)c(Cl)s1, C11H12BClN4O5S:

35
C11H12BClN4O5S
H 1.5377 -1.1270 0.0997
B -0.9502 1.1372 -3.0093
C -1.0054 0.4509 1.9945
C -5.1057 -1.7607 3.2989
H -0.4065 1.8095 -0.5083
O -1.4946 1.5221 1.7671
O 4.1186 0.5038 0.7993
Cl 0.0924 -2.7846 2.1482
H -0.3962 -0.1090 -4.3432
H 1.1150 1.6733 -2.5241
O 0.3013 0.1637 1.9666
H 2.6705 -1.5106 -2.0414
N -3.1331 -0.5363 2.6639
H 0.3584 -1.0973 -2.2052
C 2.2587 -0.5231 -1.8312
H 3.9898 -1.4019 0.1863
C 3.5151 -0.4074 0.2834
N 0.1732 1.0128 -0.7444
H 2.0936 1.8372 -0.3139
C -1.4192 -2.0608 2.4392
S -2.7340 -3.0697 2.8767
H 0.6906 2.1714 1.6589
C -3.7260 -1.6585 2.9466
H -2.6326 2.1016 -3.1096
H 2.9496 0.2172 -2.2421
N -6.2177 -1.8981 3.5903
C 1.1616 1.2087 1.4748
N 0.9885 -0.3684 -2.5281
H 2.0818 1.1307 2.0436
C 1.4285 1.0147 -0.0066
C 0.3842 0.9167 -2.1818
C 2.1373 -0.3052 -0.3067
C -1.8128 -0.7435 2.3721
O -1.1491 0.4677 -4.1731
O -1.8637 2.0230 -2.5412

Rotational constants (GHz): 0.302, 0.140, 0.116